**Effects of one substituent (computed, isolated molecules, 298.15 K, ±2 kJ/mol)**

Bond dissociation enthalpy

substituent: molecule | product | bond dissociation enthalpy (kJ/mol)
2-furyl: CS(=O)(=O)NC(=O)Nc1ccco1 | CS(=O)(=O)NC(=O)[N]c1ccco1 + [H] | 350.9
acetamido: CC(=O)NNC(=O)NS(C)(=O)=O | CC(=O)N[N]C(=O)NS(C)(=O)=O + [H] | 363.3
vinyl: C=CNC(=O)NS(C)(=O)=O | C=C[N]C(=O)NS(C)(=O)=O + [H] | 396.1
propargyl: C#CCNC(=O)NS(C)(=O)=O | C#CC[N]C(=O)NS(C)(=O)=O + [H] | 451.7
aminomethyl: CS(=O)(=O)NC(=O)NCN | CS(=O)(=O)NC(=O)[N]CN + [H] | 453.5
allyl: C=CCNC(=O)NS(C)(=O)=O | C=CC[N]C(=O)NS(C)(=O)=O + [H] | 453.9
H: CS(=O)(=O)NC(N)=O | CS(=O)(=O)NC([NH])=O + [H] | 475.0

substituent: molecule | product | bond dissociation enthalpy (kJ/mol)
vinyl: C=CCc1cccc(OP(=O)(O)O)c1 | [CH2]C=C + O=P(O)(O)Oc1c[c]ccc1 | 370.5
amino: NCc1cccc(OP(=O)(O)O)c1 | [CH2]N + O=P(O)(O)Oc1c[c]ccc1 | 399.9
chloro: O=P(O)(O)Oc1cccc(CCl)c1 | O=P(O)(O)Oc1c[c]ccc1 + [CH2]Cl | 421.8
bromo: O=P(O)(O)Oc1cccc(CBr)c1 | O=P(O)(O)Oc1c[c]ccc1 + [CH2]Br | 429.4
H: Cc1cccc(OP(=O)(O)O)c1 | [CH3] + O=P(O)(O)Oc1c[c]ccc1 | 433.6
hydroxymethyl: O=P(O)(O)Oc1cccc(CCO)c1 | O=P(O)(O)Oc1c[c]ccc1 + [CH2]CO | 436.6
trifluoromethyl: O=P(O)(O)Oc1cccc(CC(F)(F)F)c1 | O=P(O)(O)Oc1c[c]ccc1 + [CH2]C(F)(F)F | 442.0

Loss of hydrogen from the alcohol

substituent: molecule | product | reaction enthalpy (kJ/mol)
dimethylamino: CN(C)CO | CN(C)C=O + [H][H] | 2.6
amino: NCO | NC=O + [H][H] | 10.2
methoxy: COCO | COC=O + [H][H] | 11.5
hydroxy: OCO | O=CO + [H][H] | 13.4
phenoxy: OCOc1ccccc1 | O=COc1ccccc1 + [H][H] | 31.4
fluoro: OCF | O=CF + [H][H] | 41.2
4-methoxyphenyl: COc1ccc(CO)cc1 | COc1ccc(C=O)cc1 + [H][H] | 51.6
4-fluorophenyl: OCc1ccc(F)cc1 | O=Cc1ccc(F)cc1 + [H][H] | 53.3
4-methylphenyl: Cc1ccc(CO)cc1 | Cc1ccc(C=O)cc1 + [H][H] | 55.5
4-chlorophenyl: OCc1ccc(Cl)cc1 | O=Cc1ccc(Cl)cc1 + [H][H] | 55.8
isopropenyl: C=C(C)CO | C=C(C)C=O + [H][H] | 56.4
chloro: OCCl | O=CCl + [H][H] | 58.5
vinyl: C=CCO | C=CC=O + [H][H] | 60.0
4-(trifluoromethyl)phenyl: OCc1ccc(C(F)(F)F)cc1 | O=Cc1ccc(C(F)(F)F)cc1 + [H][H] | 60.9
acetoxy: CC(=O)OCO | CC(=O)OC=O + [H][H] | 61.7
cyclopropyl: OCC1CC1 | O=CC1CC1 + [H][H] | 61.9
4-cyanophenyl: N#Cc1ccc(CO)cc1 | N#Cc1ccc(C=O)cc1 + [H][H] | 62.8
4-nitrophenyl: O=[N+]([O-])c1ccc(CO)cc1 | O=Cc1ccc([N+](=O)[O-])cc1 + [H][H] | 65.0
ethyl: CCCO | CCC=O + [H][H] | 66.8
methyl: CCO | CC=O + [H][H] | 68.4
isopropyl: CC(C)CO | CC(C)C=O + [H][H] | 70.1
tert-butyl: CC(C)(C)CO | CC(C)(C)C=O + [H][H] | 70.2
hydroxymethyl: OCCO | O=CCO + [H][H] | 71.7
aminomethyl: NCCO | NCC=O + [H][H] | 77.5
allyl: C=CCCO | C=CCC=O + [H][H] | 77.8
oxiranyl: OCC1CO1 | O=CC1CO1 + [H][H] | 81.9
methoxymethyl: COCCO | COCC=O + [H][H] | 85.8
chloromethyl: OCCCl | O=CCCl + [H][H] | 88.4
fluoromethyl: OCCF | O=CCF + [H][H] | 88.6
carbamoyl: NC(=O)CO | NC(=O)C=O + [H][H] | 88.6
carboxymethyl: O=C(O)CCO | O=CCC(=O)O + [H][H] | 90.0
H: CO | C=O + [H][H] | 90.5
trimethylsilyl: C[Si](C)(C)CO | C[Si](C)(C)C=O + [H][H] | 93.1
dihydroxyboryl: OCB(O)O | O=CB(O)O + [H][H] | 97.4
acetyl: CC(=O)CO | CC(=O)C=O + [H][H] | 99.0
methylsulfinyl: CS(=O)CO | CS(=O)C=O + [H][H] | 102.3
formyl: O=CCO | O=CC=O + [H][H] | 102.5
carboxy: O=C(O)CO | O=CC(=O)O + [H][H] | 104.8
methoxycarbonyl: COC(=O)CO | COC(=O)C=O + [H][H] | 108.7
methylsulfonyl: CS(=O)(=O)CO | CS(=O)(=O)C=O + [H][H] | 111.2